Computed positions (Å), relaxed molecules. Atoms in the order of the SMILES, hydrogens last

# COc1ccc(/C=N\O)cc1

Positions:
C1 2.00 2.90 -0.47
O2 2.34 1.53 -0.34
C3 1.32 0.66 -0.16
C4 1.68 -0.69 -0.06
C5 0.70 -1.65 0.12
C6 -0.66 -1.31 0.19
C7 -1.59 -2.42 0.38
N8 -2.87 -2.49 0.48
O9 -3.49 -1.24 0.40
C10 -1.00 0.04 0.08
C11 -0.02 1.02 -0.09
H12 2.94 3.43 -0.60
H13 1.36 3.06 -1.34
H14 1.50 3.27 0.43
H15 2.72 -0.95 -0.12
H16 0.99 -2.68 0.20
H17 -1.14 -3.40 0.44
H18 -4.42 -1.48 0.49
H19 -2.03 0.34 0.14
H20 -0.33 2.05 -0.17

# O=N[C@H](C[N+](=O)[O-])C1CC1

Positions:
O1 0.05 -1.04 2.85
N2 0.66 -1.19 1.81
C3 0.38 -0.14 0.78
C4 -0.52 0.96 1.32
N5 -0.63 2.02 0.28
O6 0.40 2.61 -0.01
O7 -1.72 2.23 -0.22
C8 -0.19 -0.84 -0.42
C9 0.74 -1.57 -1.35
C10 0.09 -0.29 -1.79
H11 1.36 0.27 0.53
H12 -1.53 0.61 1.52
H13 -0.10 1.43 2.20
H14 -1.17 -1.28 -0.26
H15 1.79 -1.55 -1.11
H16 0.39 -2.49 -1.78
H17 0.71 0.60 -1.85
H18 -0.70 -0.34 -2.52

# N#CC/C=C/C=N/c1ccc(C#N)cc1

Positions:
N1 6.22 -0.51 -1.36
C2 5.46 0.32 -1.08
C3 4.49 1.35 -0.70
C4 3.22 0.74 -0.19
C5 2.01 1.01 -0.71
C6 0.80 0.41 -0.18
N7 -0.34 0.71 -0.67
C8 -1.47 0.06 -0.14
C9 -1.51 -1.32 0.07
C10 -2.66 -1.92 0.56
C11 -3.78 -1.14 0.86
C12 -4.96 -1.75 1.38
N13 -5.92 -2.25 1.80
C14 -3.75 0.24 0.63
C15 -2.61 0.83 0.12
H16 4.29 1.98 -1.56
H17 4.95 1.97 0.07
H18 3.30 0.05 0.64
H19 1.90 1.69 -1.54
H20 0.91 -0.28 0.66
H21 -0.65 -1.92 -0.19
H22 -2.69 -2.99 0.72
H23 -4.62 0.84 0.86
H24 -2.57 1.89 -0.08